## Calculated reaction energies (gas phase, 298.15 K, machine-learned potential, ±0.03 eV)

reaction	type	ΔH (eV)	ΔG (eV)
CCc1cccc(NCSC)c1 + ClCl (chlorine) ⇌ CCc1ccc(Cl)c(NCSC)c1 + Cl (hydrogen chloride)	chlorination of the aromatic ring	-1.378	-1.335